Geometry and vibrations of COC(=O)COC[SiH3], C4H10O3Si (calculated, isolated molecules, Å, at the energy minimum)

Frequencies (harmonic, cm-1): 38, 43, 107, 142, 160, 169, 182, 232, 304, 353, 491, 527, 582, 605, 706, 788, 882, 908, 938, 959, 960, 982, 1033, 1063, 1186, 1188, 1219, 1242, 1252, 1285, 1346, 1413, 1471, 1480, 1483, 1497, 1509, 1815, 2250, 2265, 2276, 2984, 3014, 3052, 3068, 3105, 3150, 3184
Zero-point energy: 87.0 kcal/mol
Entropy at 298.15 K (vibrations below 60 cm^-1 counted as 60): 421.0 J/(mol K)
Rotational constants (GHz): 5.452, 0.661, 0.619

18
C4H10O3Si
C -3.385 -0.890 0.428
O -1.275 0.660 0.680
H 0.289 -1.684 -0.675
C 1.495 0.578 -0.696
H 1.681 -0.016 -1.600
H 3.124 2.597 -1.529
H 2.675 2.546 0.839
H 0.362 -1.924 1.073
Si 2.946 1.723 -0.351
O -2.058 -1.412 0.288
H -4.048 -1.732 0.267
O 1.337 -0.282 0.429
H -3.524 -0.474 1.422
H 0.588 1.165 -0.863
C 0.270 -1.170 0.292
H 4.173 0.933 -0.141
C -1.084 -0.503 0.447
H -3.564 -0.114 -0.311